Computed bonds broken and formed (isolated molecules, 298.15 K, bond dissociation enthalpies in kcal/mol, ±0.5 kcal/mol)

CCc1scnc1F + C -> CC + Cc1scnc1F: ΔH 2.6 kcal/mol
  broken: C-C in CCc1scnc1F 75.7, C-H in C 104.7
  formed: C-C in CC 90.0, C-H in Cc1scnc1F 87.8